Conformers of CC(C)C[C@](N)(C#N)C1CC1 (computed, gas phase, atoms numbered as in the SMILES, hydrogens last, machine-learned potential, ±0.4 kJ/mol)

conformer: shape | energy above the lowest (kJ/mol)
1: C1-C2-C4-C5 -68°; C2-C4-C5-N6 -169°; C4-C5-N6-H21 -61°; C4-C5-C9-C10 166° | 0.0
2: C1-C2-C4-C5 -171°; C2-C4-C5-N6 -74°; C4-C5-N6-H21 -178°; C4-C5-C9-C10 79° | 3.3
3: C1-C2-C4-C5 -178°; C2-C4-C5-N6 49°; C4-C5-N6-H21 -173°; C4-C5-C9-C10 -152° | 4.9
4: C1-C2-C4-C5 -68°; C2-C4-C5-N6 -173°; C4-C5-N6-H21 177°; C4-C5-C9-C10 167° | 7.6
5: C1-C2-C4-C5 -176°; C2-C4-C5-N6 45°; C4-C5-N6-H21 172°; C4-C5-C9-C10 -50° | 11.1